Conformers (computed, isolated molecules, atoms numbered as in the SMILES, hydrogens last, ±0.4 kJ/mol):

CN(C)C(=O)CC(=O)C(F)(F)F

{"conformer": "1", "shape": "C1-N2-C4-O5 -4°; N2-C4-C6-C7 -176°; C4-C6-C7-O8 -107°; C6-C7-C9-F10 -137°", "delta_e_kj_per_mol": 0.00}
{"conformer": "2", "shape": "C1-N2-C4-O5 172°; N2-C4-C6-C7 -177°; C4-C6-C7-O8 -106°; C6-C7-C9-F10 -13°", "delta_e_kj_per_mol": 0.08}
{"conformer": "3", "shape": "C1-N2-C4-O5 174°; N2-C4-C6-C7 71°; C4-C6-C7-O8 -122°; C6-C7-C9-F10 45°", "delta_e_kj_per_mol": 1.64}
{"conformer": "4", "shape": "C1-N2-C4-O5 -174°; N2-C4-C6-C7 68°; C4-C6-C7-O8 -115°; C6-C7-C9-F10 170°", "delta_e_kj_per_mol": 1.79}

CN(C)C(=O)CC(=O)C1CCC1

{"conformer": "1", "shape": "C1-N2-C4-O5 0°; N2-C4-C6-C7 78°; C4-C6-C7-O8 -128°; C6-C7-C9-C10 169°", "delta_e_kj_per_mol": 0.00}
{"conformer": "2", "shape": "C1-N2-C4-O5 -178°; N2-C4-C6-C7 81°; C4-C6-C7-O8 -108°; C6-C7-C9-C10 77°", "delta_e_kj_per_mol": 0.74}
{"conformer": "3", "shape": "C1-N2-C4-O5 -177°; N2-C4-C6-C7 -82°; C4-C6-C7-O8 110°; C6-C7-C9-C10 177°", "delta_e_kj_per_mol": 0.88}
{"conformer": "4", "shape": "C1-N2-C4-O5 179°; N2-C4-C6-C7 -82°; C4-C6-C7-O8 108°; C6-C7-C9-C10 172°", "delta_e_kj_per_mol": 0.92}

CN(C)C(=O)CC(=O)CF

{"conformer": "1", "shape": "C1-N2-C4-O5 -5°; N2-C4-C6-C7 -175°; C4-C6-C7-O8 -115°; C6-C7-C9-F10 16°", "delta_e_kj_per_mol": 0.00}
{"conformer": "2", "shape": "C1-N2-C4-O5 -2°; N2-C4-C6-C7 -173°; C4-C6-C7-O8 -115°; C6-C7-C9-F10 15°", "delta_e_kj_per_mol": 0.08}
{"conformer": "3", "shape": "C1-N2-C4-O5 5°; N2-C4-C6-C7 -87°; C4-C6-C7-O8 102°; C6-C7-C9-F10 173°", "delta_e_kj_per_mol": 4.43}
{"conformer": "4", "shape": "C1-N2-C4-O5 -176°; N2-C4-C6-C7 -90°; C4-C6-C7-O8 96°; C6-C7-C9-F10 -41°", "delta_e_kj_per_mol": 7.36}